Vibrations (calculated, isolated molecules, harmonic):

CC(=O)O[C@@H](CC(F)F)C(N)=O, C6H9F2NO3

Vibrational wavenumbers, cm⁻¹: 37, 44, 53, 76, 92, 124, 148, 219, 265, 281, 314, 351, 388, 433, 511, 525, 578, 594, 613, 654, 682, 755, 834, 896, 953, 1000, 1067, 1069, 1075, 1118, 1131, 1153, 1160, 1251, 1287, 1309, 1334, 1380, 1412, 1415, 1443, 1448, 1475, 1479, 1487, 1627, 1766, 1786, 3069, 3080, 3101, 3138, 3145, 3152, 3186, 3567, 3718
Zero-point energy: 100.4 kcal/mol
Entropy at 298.15 K (vibrations below 60 cm^-1 counted as 60): 475.6 J/(mol K)
Rotational constants (GHz): 1.410, 0.541, 0.469

CC(=O)O[C@@H](CC(F)F)c1ccc(Cl)cc1, C11H11ClF2O2

Vibrational wavenumbers, cm⁻¹: 25, 39, 41, 51, 62, 72, 88, 132, 170, 204, 216, 263, 317, 330, 348, 413, 427, 467, 498, 543, 548, 579, 606, 641, 663, 710, 739, 821, 841, 848, 879, 935, 964, 968, 983, 1035, 1038, 1072, 1087, 1114, 1118, 1122, 1143, 1156, 1197, 1228, 1262, 1269, 1287, 1314, 1330, 1375, 1390, 1410, 1414, 1440, 1454, 1472, 1480, 1488, 1533, 1625, 1649, 1810, 3065, 3069, 3100, 3115, 3132, 3141, 3182, 3183, 3189, 3212, 3215
Zero-point energy: 127.7 kcal/mol
Entropy at 298.15 K (vibrations below 60 cm^-1 counted as 60): 541.8 J/(mol K)
Rotational constants (GHz): 0.710, 0.231, 0.197

CC(=O)O[C@@H](CC(N)=O)C(=O)O, C6H9NO5

Vibrational wavenumbers, cm⁻¹: 32, 64, 77, 95, 108, 117, 169, 226, 249, 280, 306, 330, 380, 450, 515, 523, 590, 613, 642, 655, 725, 752, 841, 863, 870, 949, 1009, 1016, 1070, 1097, 1128, 1132, 1218, 1242, 1265, 1289, 1356, 1388, 1410, 1450, 1462, 1478, 1481, 1487, 1636, 1737, 1819, 1847, 3055, 3066, 3082, 3109, 3143, 3184, 3416, 3609, 3749
Zero-point energy: 101.3 kcal/mol
Entropy at 298.15 K (vibrations below 60 cm^-1 counted as 60): 468.3 J/(mol K)
Rotational constants (GHz): 1.600, 0.582, 0.489

CC(=O)O[C@@H](CC(N)=O)C(F)F, C6H9F2NO3

Vibrational wavenumbers, cm⁻¹: 33, 47, 56, 68, 80, 96, 139, 152, 202, 218, 266, 330, 345, 470, 492, 516, 563, 604, 614, 646, 682, 714, 862, 895, 944, 977, 1022, 1073, 1080, 1102, 1117, 1150, 1180, 1253, 1273, 1286, 1363, 1365, 1407, 1413, 1433, 1448, 1468, 1481, 1487, 1631, 1774, 1808, 3066, 3068, 3114, 3126, 3139, 3144, 3185, 3613, 3754
Zero-point energy: 99.8 kcal/mol
Entropy at 298.15 K (vibrations below 60 cm^-1 counted as 60): 489.2 J/(mol K)
Rotational constants (GHz): 0.920, 0.780, 0.516

CC(=O)O[C@@H](CC(N)=O)C1CCC1, C9H15NO3

Vibrational wavenumbers, cm⁻¹: 28, 48, 62, 68, 95, 99, 116, 160, 190, 222, 305, 322, 370, 383, 424, 443, 504, 575, 612, 630, 648, 672, 734, 786, 794, 898, 904, 926, 938, 946, 971, 980, 1012, 1047, 1058, 1075, 1082, 1118, 1137, 1176, 1208, 1226, 1258, 1262, 1268, 1274, 1288, 1299, 1303, 1342, 1383, 1398, 1413, 1432, 1480, 1481, 1484, 1487, 1491, 1517, 1637, 1763, 1773, 3052, 3056, 3064, 3067, 3071, 3072, 3078, 3120, 3129, 3136, 3140, 3142, 3182, 3562, 3718
Zero-point energy: 149.5 kcal/mol
Entropy at 298.15 K (vibrations below 60 cm^-1 counted as 60): 499.4 J/(mol K)
Rotational constants (GHz): 0.853, 0.673, 0.414